Electron affinities of radicals, computed (gas phase, 298.15 K, from a machine-learned potential, ±2 kJ/mol)

radical: anion, electron affinity (kJ/mol)
- CC1CCC(C[O])CC1: CC1CCC(C[O-])CC1, 183
- CCC1CC[C](C(=O)O)CC1: CCC1CC[C-](C(=O)O)CC1, 152
- CCC1CCC(C([O])=O)CC1: CCC1CCC(C(=O)[O-])CC1, 329
- CCC1CC[C](C(C)=O)CC1: CCC1CC[C-](C(C)=O)CC1, 146
- [CH2]C(=O)C1CCC(CC)CC1: [CH2-]C(=O)C1CCC(CC)CC1, 184
- CCC1CCC(C[NH])CC1: CCC1CCC(C[NH-])CC1, 75
- [CH2]C(=O)OC1CCC(CC)CC1: [CH2-]C(=O)OC1CCC(CC)CC1, 172